# Geometry and vibrations (calculated, isolated molecules, Å, at the energy minimum)

## Cc1nnnc2c1C[C@@H](Br)N[C@@H]2[C@H](O)C1CCCCC1, C14H21BrN4O

41
Cc1nnnc2c1C[C@@H](Br)N[C@@H]2[C@H](O)C1CCCCC1 C14H21BrN4O
C 0.6468 -2.6003 0.5574
C 0.2986 1.5179 1.5101
N 3.2947 0.2424 -1.1028
C -0.2082 1.7138 -1.0018
H -0.6629 2.6202 2.8084
C -1.2476 2.2273 -1.9942
H 2.6754 -3.9738 -1.2245
H 1.3073 -3.4391 -2.1922
O -0.2488 1.7551 2.8096
C 0.9359 0.1339 1.6608
Br 1.9160 -2.6710 3.1403
N -0.0658 -0.8503 2.0424
C 0.2946 -2.1939 1.9725
H 1.6737 0.2426 2.4677
C -2.0349 0.9297 0.5217
H 0.7162 2.2884 -1.0776
H -1.0549 2.8111 0.5960
H -2.4220 0.9451 1.5412
N 3.1785 -0.9401 -1.6870
C 1.7052 -0.3246 0.4566
C 1.5677 -1.5964 -0.0657
H -3.2917 1.8345 -2.5789
C -0.7576 1.7640 0.4252
C -3.0816 1.4487 -0.4605
H -1.4502 3.2825 -1.7872
H -2.3584 0.4002 -2.1886
H -1.8048 -0.1116 0.2879
N 2.5798 0.5569 -0.0462
H -0.4712 -2.8227 2.4093
H 0.0404 0.6803 -1.2624
H 1.1264 2.2073 1.3227
H -3.3569 2.4728 -0.1889
H 2.9626 -3.1394 -2.7612
H -0.8507 2.1745 -3.0088
H -0.4952 -0.5846 2.9166
H -3.9903 0.8488 -0.3903
C -2.5468 1.4359 -1.8887
C 2.3218 -3.1823 -1.8864
H 1.0943 -3.5918 0.5471
C 2.3504 -1.8634 -1.1849
H -0.2858 -2.6484 -0.0145

Frequencies (harmonic, cm-1): 19, 36, 50, 62, 86, 99, 132, 137, 155, 191, 220, 225, 246, 253, 262, 288, 306, 330, 341, 382, 426, 447, 453, 457, 483, 498, 519, 524, 528, 568, 610, 703, 718, 768, 791, 807, 827, 845, 855, 880, 899, 908, 913, 938, 950, 963, 983, 1001, 1015, 1050, 1055, 1060, 1064, 1078, 1096, 1107, 1119, 1137, 1141, 1168, 1176, 1211, 1233, 1245, 1252, 1262, 1285, 1292, 1302, 1309, 1314, 1327, 1338, 1346, 1368, 1377, 1385, 1386, 1388, 1398, 1401, 1410, 1423, 1438, 1457, 1465, 1482, 1487, 1490, 1493, 1494, 1498, 1510, 1511, 1590, 1611, 2941, 2979, 3013, 3016, 3020, 3021, 3024, 3041, 3041, 3042, 3073, 3075, 3079, 3084, 3091, 3105, 3114, 3160, 3160, 3571, 3842
Zero-point energy: 912.9 kJ/mol
Entropy at 298.15 K (vibrations below 60 cm^-1 counted as 60): 588.1 J/(mol K)
Rotational constants (GHz): 0.378, 0.207, 0.167

## CC[C@@H](Br)CC(F)(F)F, C5H8BrF3

17
CC[C@@H](Br)CC(F)(F)F C5H8BrF3
C -0.7072 -0.7065 -0.3687
C -0.6242 -0.4167 1.1226
H -0.7792 1.1528 2.5864
H -0.5908 -1.7716 -0.5464
F 2.1448 0.1860 0.1561
H 0.0427 -0.1661 -2.3075
H 0.1208 1.1451 -1.1370
C -0.7582 1.0498 1.5034
C 0.2456 0.0718 -1.2655
C 1.6992 -0.2537 -1.0285
H -1.6796 1.4740 1.1074
F 2.4672 0.3100 -1.9660
H -1.3999 -1.0028 1.6148
Br -2.5223 -0.3338 -1.0152
H 0.3340 -0.8040 1.4747
H 0.0801 1.6392 1.1360
F 1.9270 -1.5735 -1.0668

Frequencies (harmonic, cm-1): 40, 90, 125, 150, 192, 205, 243, 312, 372, 386, 515, 544, 570, 610, 705, 808, 830, 865, 942, 1010, 1063, 1090, 1146, 1174, 1188, 1236, 1288, 1296, 1320, 1377, 1386, 1415, 1428, 1481, 1493, 1512, 1518, 3050, 3052, 3088, 3094, 3121, 3128, 3130, 3146
Zero-point energy: 339.4 kJ/mol
Entropy at 298.15 K (vibrations below 60 cm^-1 counted as 60): 416.8 J/(mol K)
Rotational constants (GHz): 1.873, 0.579, 0.503

## N[C@@]12CNCC[C@]1([C@@H](Cl)Oc1ncno1)O2, C8H11ClN4O3

27
N[C@@]12CNCC[C@]1([C@@H](Cl)Oc1ncno1)O2 C8H11ClN4O3
H 2.9898 1.6033 0.1302
Cl 0.2972 0.7831 -2.9168
N 2.3941 0.4185 1.7056
H 0.8865 2.4476 -0.5810
N 1.0423 -1.9474 -0.8387
H 3.1649 -0.7952 0.2054
C -4.1578 -0.3561 0.3096
N -4.2703 -1.6060 -0.0282
H 1.6717 0.3771 2.4145
N -3.0646 0.3073 -0.1919
C -0.6165 0.5460 -1.4253
O -1.4157 -0.6173 -1.6122
C -2.5079 -0.6458 -0.8675
H -1.2691 1.4050 -1.2932
C 0.8435 1.7389 0.2486
O -0.1519 -0.4826 0.7753
C 2.2203 1.6224 0.9046
H -4.8908 0.1089 0.9454
O -3.1296 -1.8127 -0.8426
H 0.1800 -2.0495 -1.3512
H 0.1048 2.1121 0.9622
C 2.3033 -0.7635 0.8741
H 1.2436 -2.8023 -0.3396
H 2.4110 2.4951 1.5271
C 0.3277 0.4054 -0.2465
H 2.3422 -1.6521 1.5078
C 1.0515 -0.8402 0.0244

Frequencies (harmonic, cm-1): 33, 46, 72, 95, 129, 157, 198, 205, 251, 301, 319, 337, 359, 366, 391, 424, 487, 512, 547, 587, 634, 639, 679, 703, 755, 778, 786, 822, 868, 884, 902, 906, 924, 950, 968, 1003, 1019, 1028, 1046, 1083, 1131, 1165, 1187, 1208, 1215, 1234, 1271, 1272, 1298, 1315, 1345, 1372, 1380, 1397, 1407, 1415, 1473, 1481, 1501, 1510, 1536, 1562, 1638, 1675, 3034, 3041, 3043, 3083, 3092, 3103, 3123, 3272, 3517, 3534, 3633
Zero-point energy: 548.2 kJ/mol
Entropy at 298.15 K (vibrations below 60 cm^-1 counted as 60): 492.4 J/(mol K)
Rotational constants (GHz): 0.776, 0.355, 0.313

## C#C[C@@H](C=C)O/C=C\CCl, C8H9ClO

19
C#C[C@@H](C=C)O/C=C\CCl C8H9ClO
C -0.2416 -2.9121 1.3059
C -1.4947 0.2828 2.4511
H 2.2929 0.9618 -3.2270
O -0.3019 -0.2091 -0.8460
H 0.5546 0.8100 -2.8963
Cl 1.3276 3.0236 -2.6926
H -1.1682 -0.6316 2.9265
H 1.1500 -0.1015 0.6409
H -1.8819 1.3069 0.6547
C -1.2030 -0.7033 0.1532
C 0.9183 0.1781 -0.3785
H 2.7371 1.1075 -0.7228
C 1.7823 0.8385 -1.1491
H -1.7754 1.1111 3.0845
H -2.0904 -0.9688 -0.4213
C 1.4901 1.2323 -2.5485
H 0.1445 -3.7968 1.7487
C -0.6826 -1.9172 0.7894
C -1.5576 0.3878 1.1271

Frequencies (harmonic, cm-1): 13, 34, 75, 86, 147, 167, 198, 243, 297, 343, 415, 502, 544, 574, 635, 654, 682, 710, 751, 783, 891, 934, 941, 966, 978, 991, 1020, 1084, 1128, 1136, 1214, 1266, 1298, 1319, 1342, 1379, 1438, 1450, 1497, 1693, 1719, 2176, 3076, 3104, 3155, 3173, 3176, 3184, 3215, 3250, 3460
Zero-point energy: 385.8 kJ/mol
Entropy at 298.15 K (vibrations below 60 cm^-1 counted as 60): 443.4 J/(mol K)
Rotational constants (GHz): 2.334, 0.488, 0.438